## Computed bond lengths and angles of C=CO[C@@H](/C=C\N(C)C)OC (isolated molecules, atoms numbered as in the SMILES, hydrogens last)

| bond | length (Å) |
| --- | --- |
| C1=C2 | 1.329 |
| C2-O3 | 1.362 |
| O3-C4 | 1.418 |
| C4-C5 | 1.496 |
| C5=C6 | 1.347 |
| C6-N7 | 1.377 |
| N7-C8 | 1.450 |
| N7-C9 | 1.448 |
| C4-O10 | 1.408 |
| O10-C11 | 1.421 |

| angle | value (degrees) |
| --- | --- |
| C1-C2-O3 | 121.7 |
| C2-O3-C4 | 114.1 |
| O3-C4-C5 | 105.3 |
| O3-C4-O10 | 110.7 |
| C5-C4-O10 | 115.2 |
| C4-C5-C6 | 129.6 |
| C5-C6-N7 | 132.1 |
| C6-N7-C8 | 115.7 |
| C6-N7-C9 | 120.3 |
| C8-N7-C9 | 113.3 |
| C4-O10-C11 | 114.3 |